# Calculated conformers (gas phase, atoms numbered as in the SMILES, hydrogens last, machine-learned potential, ±0.4 kJ/mol)

## CC#Cc1cccc(/C=C/C#N)c1

| conformer | shape | energy above the lowest (kJ/mol) |
| --- | --- | --- |
| 1 | C7-C8-C9-C10 -177° | 0.0 |
| 2 | C7-C8-C9-C10 173° | 0.0 |
| 3 | C7-C8-C9-C10 -3° | 0.1 |

## CC#Cc1cccc(/C=C\C#N)c1

| conformer | shape | energy above the lowest (kJ/mol) |
| --- | --- | --- |
| 1 | C7-C8-C9-C10 -8° | 0.0 |
| 2 | C7-C8-C9-C10 179° | 1.0 |

## CC#Cc1cccc(/C=C/C(F)F)c1

| conformer | shape | energy above the lowest (kJ/mol) |
| --- | --- | --- |
| 1 | C7-C8-C9-C10 -8°; C9-C10-C11-F12 -121° | 0.0 |
| 2 | C7-C8-C9-C10 -173°; C9-C10-C11-F12 -122° | 0.1 |
| 3 | C7-C8-C9-C10 1°; C9-C10-C11-F12 126° | 3.1 |

## CC#Cc1cccc(/C=C\C(F)F)c1

| conformer | shape | energy above the lowest (kJ/mol) |
| --- | --- | --- |
| 1 | C7-C8-C9-C10 -39°; C9-C10-C11-F12 100° | 0.0 |
| 2 | C7-C8-C9-C10 39°; C9-C10-C11-F12 -100° | 0.0 |
| 3 | C7-C8-C9-C10 39°; C9-C10-C11-F12 -101° | 0.0 |
| 4 | C7-C8-C9-C10 142°; C9-C10-C11-F12 102° | 0.1 |

## CC#Cc1cccc(/C=C/C2CCC2)c1

| conformer | shape | energy above the lowest (kJ/mol) |
| --- | --- | --- |
| 1 | C7-C8-C9-C10 -172°; C9-C10-C11-C12 129° | 0.0 |
| 2 | C7-C8-C9-C10 -13°; C9-C10-C11-C12 -128° | 0.1 |
| 3 | C7-C8-C9-C10 15°; C9-C10-C11-C12 130° | 0.1 |
| 4 | C7-C8-C9-C10 -171°; C9-C10-C11-C12 -118° | 1.9 |
| 5 | C7-C8-C9-C10 8°; C9-C10-C11-C12 132° | 4.4 |

## CC#Cc1cccc(/C=C/CCl)c1

| conformer | shape | energy above the lowest (kJ/mol) |
| --- | --- | --- |
| 1 | C7-C8-C9-C10 -12°; C9-C10-C11-Cl12 -117° | 0.0 |
| 2 | C7-C8-C9-C10 -8°; C9-C10-C11-Cl12 117° | 0.1 |
| 3 | C7-C8-C9-C10 -169°; C9-C10-C11-Cl12 -117° | 0.2 |
| 4 | C7-C8-C9-C10 -170°; C9-C10-C11-Cl12 1° | 3.4 |
| 5 | C7-C8-C9-C10 13°; C9-C10-C11-Cl12 0° | 3.7 |